# Isomers, computed (isolated molecules, 298.15 K)

## C7H7ClN2 (±0.8 kJ/mol)

isomer	relative enthalpy (kJ/mol)
N/N=C\c1ccc(Cl)cc1	12
N/N=C/c1ccc(Cl)cc1	0

## C10H14O2 (±0.9 kJ/mol)

isomer	relative enthalpy (kJ/mol)
C=C[C@@H]1C[C@@H](C(C)=O)CCC1=O	1
C=C[C@@H]1C[C@H](C(C)=O)CCC1=O	0

## C13H10O3S (±3 kJ/mol)

isomer	relative enthalpy (kJ/mol)
COc1ccc(C(=O)C(=O)c2cccs2)cc1	72
O=C(CC(=O)c1cccs1)Oc1ccccc1	0

## C18H19N5O (±1.4 kJ/mol)

isomer	relative enthalpy (kJ/mol)
C[C@@H](Cc1nc(CCO)cc2cnnnc12)/N=C\c1ccccc1	32
C[C@@H](Cc1nc(CCO)cc2cnnnc12)/N=C/c1ccccc1	0

## C21H26OS (±4 kJ/mol)

isomer	relative enthalpy (kJ/mol)
c1ccc2c(C[C@@H](S[C@H]3CCCO3)C3CCCC3)cccc2c1	17
CC(C)(C)[C@@H]1SCCC[C@@]1(C)C(=O)c1cccc2ccccc12	0

## C11H17NO (±1 kJ/mol)

isomer	relative enthalpy (kJ/mol)
C=C[C@@H](OC/C=C\CC#N)C(C)C	8
C=C[C@@H](OC/C=C/CC#N)C(C)C	0